Conformers (computed, gas phase, atoms numbered as in the SMILES, hydrogens last, from a machine-learned potential, ±0.1 kcal/mol)

CP(C)c1ccc(S(C)(=O)=O)s1

{"conformer": "1", "shape": "C1-P2-C4-C5 130°; C6-C7-S8-C9 95°", "delta_e_kcal_per_mol": 0.00}
{"conformer": "2", "shape": "C1-P2-C4-C5 -145°; C6-C7-S8-C9 -98°", "delta_e_kcal_per_mol": 0.09}
{"conformer": "3", "shape": "C1-P2-C4-C5 43°; C6-C7-S8-C9 95°", "delta_e_kcal_per_mol": 1.14}
{"conformer": "4", "shape": "C1-P2-C4-C5 67°; C6-C7-S8-C9 94°", "delta_e_kcal_per_mol": 1.23}
{"conformer": "5", "shape": "C1-P2-C4-C5 -51°; C6-C7-S8-C9 95°", "delta_e_kcal_per_mol": 1.36}

CP(C)c1ccc([S@@](C)=O)s1

{"conformer": "1", "shape": "C1-P2-C4-C5 114°; C6-C7-S8-C9 101°", "delta_e_kcal_per_mol": 0.00}
{"conformer": "2", "shape": "C1-P2-C4-C5 49°; C6-C7-S8-C9 -115°", "delta_e_kcal_per_mol": 1.22}
{"conformer": "3", "shape": "C1-P2-C4-C5 3°; C6-C7-S8-C9 -114°", "delta_e_kcal_per_mol": 1.27}
{"conformer": "4", "shape": "C1-P2-C4-C5 52°; C6-C7-S8-C9 -116°", "delta_e_kcal_per_mol": 1.70}

CP(C)c1ccc(S)s1

{"conformer": "1", "shape": "C1-P2-C4-C5 127°; C6-C7-S8-H18 -110°", "delta_e_kcal_per_mol": 0.00}
{"conformer": "2", "shape": "C1-P2-C4-C5 129°; C6-C7-S8-H18 -179°", "delta_e_kcal_per_mol": 1.11}
{"conformer": "3", "shape": "C1-P2-C4-C5 130°; C6-C7-S8-H18 2°", "delta_e_kcal_per_mol": 1.54}
{"conformer": "4", "shape": "C1-P2-C4-C5 50°; C6-C7-S8-H18 -178°", "delta_e_kcal_per_mol": 2.62}

CS(=O)(=O)c1ccc(-c2ccc(F)cc2)s1

{"conformer": "1", "shape": "C1-S2-C5-C6 95°; C7-C8-C9-C10 -31°", "delta_e_kcal_per_mol": 0.00}
{"conformer": "2", "shape": "C1-S2-C5-C6 -95°; C7-C8-C9-C10 151°", "delta_e_kcal_per_mol": 0.06}

CS(=O)(=O)c1ccc(-c2ccco2)s1

{"conformer": "1", "shape": "C1-S2-C5-C6 95°; C7-C8-C9-C10 -175°", "delta_e_kcal_per_mol": 0.00}
{"conformer": "2", "shape": "C1-S2-C5-C6 94°; C7-C8-C9-C10 8°", "delta_e_kcal_per_mol": 0.20}
{"conformer": "3", "shape": "C1-S2-C5-C6 0°; C7-C8-C9-C10 180°", "delta_e_kcal_per_mol": 4.10}

CS(=O)(=O)c1ccc(C#N)s1

{"conformer": "1", "shape": "C1-S2-C5-C6 93°", "delta_e_kcal_per_mol": 0.00}
{"conformer": "2", "shape": "C1-S2-C5-C6 1°", "delta_e_kcal_per_mol": 4.00}